Distorted molecules: computed positions (Å), displacements from the relaxed shape (Å), forces (eV/Å, ±0.009) and work on the way back, half of force times distance (eV); atoms in the order of the SMILES, hydrogens last

## C[S@@](=O)[C@H]1C(=O)N[C@H]1c1ccncc1

C1: at (0.726, -0.494, -3.274); moved by (0.000, 0.000, 0.000); force (-0.014, 0.022, 0.011); work (0.000)
S2: at (0.700, -0.756, -1.500); moved by (0.000, 0.000, 0.000); force (0.017, -0.247, -0.163); work (0.000)
O3: at (2.090, -1.042, -1.075); moved by (0.000, 0.000, 0.000); force (-0.059, 0.085, 0.042); work (0.000)
C4: at (0.416, 0.982, -1.106); moved by (0.000, 0.000, 0.000); force (-0.427, 0.317, -0.440); work (0.000)
C5: at (-0.952, 1.578, -1.491); moved by (0.000, 0.000, 0.000); force (-3.727, 1.283, -5.674); work (0.000)
O6: at (-1.719, 1.821, -2.829); moved by (-0.177, 0.057, -0.309); force (4.407, -1.419, 7.825); work (1.639)
N7: at (-1.244, 1.824, -0.182); moved by (0.000, 0.000, 0.000); force (-0.054, -0.030, -1.510); work (0.000)
C8: at (0.004, 1.296, 0.368); moved by (0.000, 0.000, 0.000); force (0.124, -0.094, 0.009); work (0.000)
C9: at (-0.136, 0.138, 1.316); moved by (0.000, 0.000, 0.000); force (-0.019, -0.022, 0.027); work (0.000)
C10: at (-1.359, -0.463, 1.580); moved by (0.000, 0.000, 0.000); force (-0.030, 0.019, -0.027); work (0.000)
C11: at (-1.401, -1.539, 2.461); moved by (0.000, 0.000, 0.000); force (-0.048, -0.004, 0.007); work (0.000)
N12: at (-0.329, -2.041, 3.073); moved by (0.000, 0.000, 0.000); force (0.032, 0.023, -0.015); work (0.000)
C13: at (0.844, -1.460, 2.804); moved by (0.000, 0.000, 0.000); force (0.003, -0.006, 0.015); work (0.000)
C14: at (0.993, -0.377, 1.948); moved by (0.000, 0.000, 0.000); force (0.012, 0.034, -0.034); work (0.000)
H15: at (1.562, 0.163, -3.511); moved by (0.000, 0.000, 0.000); force (-0.007, -0.009, 0.011); work (0.000)
H16: at (0.874, -1.469, -3.732); moved by (0.000, 0.000, 0.000); force (0.012, -0.014, 0.029); work (0.000)
H17: at (-0.221, -0.054, -3.584); moved by (0.000, 0.000, 0.000); force (-0.041, 0.055, 0.016); work (0.000)
H18: at (1.276, 1.544, -1.471); moved by (0.000, 0.000, 0.000); force (-0.041, 0.007, -0.015); work (0.000)
H19: at (-2.009, 2.325, 0.240); moved by (0.000, 0.000, 0.000); force (-0.068, -0.018, -0.064); work (0.000)
H20: at (0.639, 2.066, 0.807); moved by (0.000, 0.000, 0.000); force (-0.063, 0.039, -0.044); work (0.000)
H21: at (-2.266, -0.115, 1.106); moved by (0.000, 0.000, 0.000); force (-0.007, -0.024, 0.006); work (0.000)
H22: at (-2.346, -2.019, 2.684); moved by (0.000, 0.000, 0.000); force (0.014, 0.005, -0.007); work (0.000)
H23: at (1.709, -1.883, 3.299); moved by (0.000, 0.000, 0.000); force (-0.012, 0.010, -0.013); work (0.000)
H24: at (1.974, 0.035, 1.758); moved by (0.000, 0.000, 0.000); force (-0.004, -0.009, 0.008); work (0.000)

Sum of the work: 1.639 eV. Energy above the relaxed shape: 2.480 eV

## COCN(C)/C=C\c1ccco1

C1: at (-2.464, -1.817, 0.248); moved by (-0.077, 0.007, 0.024); force (4.014, -0.614, -1.741); work (0.178)
O2: at (-2.838, -0.958, -0.814); moved by (-0.013, -0.040, -0.042); force (0.454, 1.307, 1.900); work (0.069)
C3: at (-2.572, 0.422, -0.385); moved by (0.056, -0.005, 0.015); force (-1.809, -0.513, 0.010); work (0.049)
N4: at (-1.204, 0.791, -0.232); moved by (0.051, -0.006, 0.001); force (-2.264, -0.195, 0.942); work (0.057)
C5: at (-0.475, 0.794, -1.417); moved by (-0.036, 0.013, 0.011); force (2.883, 1.676, -1.024); work (0.047)
C6: at (-0.734, 0.890, 1.039); moved by (-0.009, 0.036, 0.008); force (3.368, -0.445, 1.696); work (0.016)
C7: at (0.622, 0.791, 1.513); moved by (0.069, 0.028, 0.052); force (-4.487, -0.518, -4.920); work (0.290)
C8: at (1.740, 0.337, 0.744); moved by (0.002, -0.020, 0.017); force (-1.125, -0.420, -0.838); work (0.004)
C9: at (3.007, 0.769, 0.712); moved by (-0.018, -0.037, -0.027); force (0.037, 3.327, 2.920); work (0.101)
C10: at (3.702, -0.069, -0.096); moved by (-0.069, -0.017, 0.032); force (5.645, -0.322, -1.684); work (0.219)
C11: at (2.925, -1.021, -0.566); moved by (0.037, -0.058, 0.037); force (-3.364, -0.974, -1.043); work (0.053)
O12: at (1.586, -0.736, -0.119); moved by (-0.061, 0.004, -0.030); force (1.816, -0.402, 0.433); work (0.063)
H13: at (-2.836, -1.608, 1.204); moved by (0.046, 0.013, 0.025); force (-1.199, 0.516, 1.203); work (0.009)
H14: at (-1.281, -1.779, 0.385); moved by (0.026, -0.007, 0.016); force (-2.159, -0.063, -0.257); work (0.030)
H15: at (-2.665, -2.813, -0.095); moved by (-0.006, 0.006, 0.021); force (-0.362, -0.470, 0.175); work (-0.002)
H16: at (-3.046, 0.920, -1.205); moved by (0.020, -0.083, 0.010); force (0.111, 0.809, -0.515); work (0.035)
H17: at (-3.181, 0.694, 0.540); moved by (-0.029, 0.051, 0.004); force (0.976, -0.652, -0.859); work (0.032)
H18: at (-0.106, -0.143, -1.704); moved by (0.031, 0.082, 0.014); force (0.207, -1.715, -0.385); work (0.070)
H19: at (0.476, 1.373, -1.292); moved by (0.023, -0.008, -0.026); force (-0.850, -0.150, 0.089); work (0.010)
H20: at (-0.967, 1.223, -2.286); moved by (0.051, 0.003, -0.047); force (-0.617, 0.142, 0.332); work (0.023)
H21: at (-1.531, 1.018, 1.784); moved by (-0.051, -0.031, -0.002); force (0.506, 0.059, -0.335); work (0.013)
H22: at (0.773, 0.950, 2.480); moved by (0.064, -0.044, -0.024); force (0.493, 0.832, 3.892); work (0.049)
H23: at (3.380, 1.659, 1.311); moved by (-0.006, 0.004, 0.020); force (-0.490, -1.436, -1.026); work (0.012)
H24: at (4.811, 0.034, -0.357); moved by (-0.007, 0.031, 0.009); force (-1.822, -0.278, 0.483); work (-0.004)
H25: at (2.999, -1.822, -1.306); moved by (0.023, -0.025, -0.033); force (0.037, 0.497, 0.554); work (0.015)

Sum of the work: 1.439 eV. Energy above the relaxed shape: 1.469 eV